## Geometry and vibrations, calculated (isolated molecules, Å, at the energy minimum)

### C=C(CO/C=C/CC(C)=O)c1ccccc1, C14H16O2

32
C=C(CO/C=C/CC(C)=O)c1ccccc1
C 2.251 -2.298 -0.745
C 1.609 -1.496 0.107
C 0.641 -0.445 -0.356
O 0.569 -0.432 -1.766
C -0.288 0.473 -2.297
C -1.042 1.363 -1.649
C -1.944 2.298 -2.385
C -3.371 2.301 -1.865
C -4.369 3.072 -2.691
O -3.684 1.734 -0.843
C 1.819 -1.568 1.571
C 3.098 -1.792 2.090
C 3.308 -1.876 3.460
C 2.242 -1.728 4.342
C 0.967 -1.493 3.840
C 0.758 -1.409 2.468
H 2.925 -3.060 -0.381
H 2.099 -2.213 -1.810
H -0.357 -0.633 0.053
H 0.962 0.536 0.011
H -0.298 0.396 -3.377
H -1.045 1.428 -0.572
H -1.594 3.334 -2.304
H -1.961 2.077 -3.455
H -3.981 4.061 -2.934
H -5.308 3.158 -2.154
H -4.535 2.549 -3.633
H 3.934 -1.881 1.409
H 4.305 -2.046 3.840
H 2.404 -1.790 5.408
H 0.131 -1.377 4.516
H -0.245 -1.243 2.100

Harmonic vibrations (cm^-1): 18, 26, 35, 51, 65, 88, 104, 116, 153, 214, 235, 251, 297, 337, 360, 370, 405, 411, 466, 504, 552, 572, 615, 628, 678, 704, 724, 784, 794, 796, 846, 852, 858, 929, 933, 961, 962, 967, 989, 1006, 1017, 1022, 1044, 1050, 1052, 1102, 1129, 1141, 1174, 1180, 1204, 1219, 1252, 1284, 1301, 1310, 1327, 1357, 1358, 1386, 1401, 1435, 1441, 1455, 1475, 1479, 1487, 1504, 1534, 1622, 1651, 1690, 1715, 1779, 3001, 3005, 3039, 3044, 3064, 3115, 3162, 3164, 3180, 3185, 3187, 3193, 3200, 3209, 3215, 3260
Zero-point energy: 166.5 kcal/mol
Entropy at 298.15 K (vibrations below 60 cm^-1 counted as 60): 544.2 J/(mol K)
Rotational constants (GHz): 1.087, 0.188, 0.165

### C=C(CO/C=C\CC(C)=O)c1ccccc1, C14H16O2

32
C=C(CO/C=C\CC(C)=O)c1ccccc1
C 2.502 -2.819 0.633
C 1.746 -1.717 0.698
C 2.342 -0.440 1.211
O 2.082 0.601 0.273
C 1.918 1.835 0.833
C 1.042 2.709 0.343
C 0.135 2.403 -0.801
C -1.336 2.416 -0.429
C -2.289 2.068 -1.543
O -1.721 2.674 0.689
C 0.312 -1.702 0.329
C -0.572 -0.783 0.903
C -1.922 -0.790 0.572
C -2.412 -1.708 -0.351
C -1.539 -2.612 -0.947
C -0.191 -2.604 -0.614
H 2.092 -3.777 0.349
H 3.553 -2.782 0.884
H 3.418 -0.558 1.352
H 1.896 -0.179 2.176
H 2.555 2.061 1.681
H 0.975 3.676 0.820
H 0.270 3.118 -1.618
H 0.363 1.419 -1.216
H -2.123 2.718 -2.402
H -3.314 2.163 -1.197
H -2.104 1.042 -1.866
H -0.216 -0.047 1.610
H -2.583 -0.066 1.028
H -3.461 -1.711 -0.611
H -1.905 -3.317 -1.680
H 0.485 -3.290 -1.107

Harmonic vibrations (cm^-1): 15, 32, 43, 61, 79, 93, 110, 120, 173, 203, 222, 245, 297, 362, 373, 413, 442, 451, 469, 498, 528, 598, 621, 626, 669, 703, 727, 751, 758, 795, 848, 860, 866, 926, 935, 940, 952, 971, 992, 997, 1009, 1017, 1034, 1035, 1048, 1108, 1111, 1139, 1153, 1174, 1191, 1208, 1236, 1265, 1289, 1311, 1346, 1349, 1361, 1392, 1396, 1430, 1453, 1462, 1474, 1482, 1486, 1514, 1536, 1623, 1649, 1684, 1722, 1773, 3017, 3027, 3041, 3069, 3085, 3114, 3150, 3153, 3158, 3179, 3186, 3192, 3200, 3207, 3209, 3243
Zero-point energy: 166.5 kcal/mol
Entropy at 298.15 K (vibrations below 60 cm^-1 counted as 60): 535.0 J/(mol K)
Rotational constants (GHz): 0.653, 0.482, 0.310

### C=C(CO/C=C/CC(C)=O)c1ccco1, C12H14O3

29
C=C(CO/C=C/CC(C)=O)c1ccco1
C 1.326 -3.063 -0.712
C 0.714 -2.261 0.168
C 0.720 -0.775 -0.013
O -0.621 -0.328 -0.184
C -0.781 1.010 -0.304
C 0.163 1.956 -0.290
C -0.179 3.410 -0.450
C 0.422 3.935 -1.744
C -0.379 3.706 -2.998
O 1.503 4.482 -1.754
C 0.058 -2.761 1.362
C -0.622 -2.137 2.365
C -1.027 -3.160 3.277
C -0.567 -4.325 2.758
O 0.096 -4.105 1.593
H 1.355 -4.133 -0.570
H 1.809 -2.651 -1.586
H 1.151 -0.282 0.864
H 1.313 -0.507 -0.890
H -1.829 1.257 -0.415
H 1.210 1.711 -0.186
H 0.236 3.997 0.368
H -1.264 3.535 -0.465
H -1.267 4.339 -2.970
H -0.718 2.672 -3.045
H 0.214 3.952 -3.873
H -0.825 -1.083 2.427
H -1.586 -3.045 4.188
H -0.624 -5.348 3.078

Harmonic vibrations (cm^-1): 23, 30, 37, 54, 71, 99, 119, 135, 174, 199, 238, 275, 306, 328, 374, 398, 483, 517, 558, 590, 604, 614, 658, 713, 747, 760, 794, 827, 836, 881, 898, 900, 927, 933, 966, 974, 990, 1019, 1029, 1041, 1043, 1109, 1113, 1148, 1167, 1206, 1237, 1257, 1269, 1271, 1298, 1328, 1360, 1374, 1394, 1404, 1435, 1453, 1471, 1480, 1486, 1514, 1534, 1610, 1691, 1701, 1775, 3011, 3042, 3047, 3068, 3109, 3113, 3161, 3164, 3186, 3197, 3257, 3261, 3271, 3292
Zero-point energy: 147.9 kcal/mol
Entropy at 298.15 K (vibrations below 60 cm^-1 counted as 60): 525.6 J/(mol K)
Rotational constants (GHz): 1.680, 0.205, 0.193

### C=C(CO/C=C/CC)C(=O)OC, C9H14O3

26
C=C(CO/C=C/CC)C(=O)OC
C -0.582 2.775 0.903
C -0.257 1.936 -0.081
C 0.053 0.484 0.117
O -0.037 0.177 1.490
C 0.230 -1.114 1.820
C 0.564 -2.118 1.008
C 0.814 -3.502 1.527
C -0.160 -4.524 0.945
C -0.167 2.368 -1.497
O 0.114 1.610 -2.397
O -0.423 3.669 -1.682
C -0.331 4.098 -3.045
H -0.637 2.424 1.922
H -0.793 3.811 0.690
H -0.648 -0.129 -0.458
H 1.055 0.263 -0.260
H 0.141 -1.253 2.889
H 0.646 -1.967 -0.060
H 1.835 -3.805 1.285
H 0.740 -3.499 2.616
H -1.185 -4.270 1.210
H 0.054 -5.525 1.317
H -0.092 -4.547 -0.142
H -1.050 3.562 -3.659
H -0.552 5.158 -3.029
H 0.669 3.918 -3.429

Harmonic vibrations (cm^-1): 36, 43, 62, 79, 104, 128, 156, 167, 185, 235, 264, 287, 320, 360, 387, 390, 435, 513, 621, 662, 717, 784, 821, 840, 872, 931, 959, 964, 977, 1006, 1036, 1056, 1062, 1097, 1163, 1186, 1187, 1225, 1241, 1266, 1292, 1316, 1353, 1361, 1386, 1413, 1433, 1447, 1484, 1492, 1497, 1505, 1505, 1509, 1513, 1690, 1711, 1769, 3018, 3028, 3037, 3056, 3067, 3070, 3114, 3118, 3149, 3175, 3180, 3182, 3193, 3275
Zero-point energy: 137.5 kcal/mol
Entropy at 298.15 K (vibrations below 60 cm^-1 counted as 60): 493.3 J/(mol K)
Rotational constants (GHz): 2.330, 0.323, 0.290

### C=C(CO/C=C\CC)C(=O)OC, C9H14O3

26
C=C(CO/C=C\CC)C(=O)OC
C 0.261 -0.872 0.948
C 1.186 0.057 0.704
C 0.897 1.360 0.007
O -0.441 1.451 -0.436
C -0.698 0.786 -1.601
C -1.939 0.535 -2.014
C -3.182 0.879 -1.256
C -4.023 -0.358 -0.949
C 2.602 -0.101 1.119
O 3.438 0.753 0.933
O 2.864 -1.272 1.714
C 4.226 -1.432 2.123
H 0.521 -1.785 1.460
H -0.761 -0.719 0.637
H 1.056 2.190 0.693
H 1.591 1.495 -0.828
H 0.176 0.500 -2.176
H -2.040 0.034 -2.968
H -3.780 1.581 -1.842
H -2.912 1.390 -0.332
H -4.298 -0.878 -1.866
H -4.940 -0.091 -0.425
H -3.467 -1.058 -0.325
H 4.487 -0.685 2.867
H 4.286 -2.429 2.543
H 4.892 -1.332 1.270

Harmonic vibrations (cm^-1): 17, 35, 39, 53, 96, 135, 148, 162, 189, 253, 270, 303, 322, 359, 374, 423, 507, 523, 651, 657, 725, 752, 806, 839, 867, 881, 933, 934, 973, 985, 1030, 1045, 1063, 1097, 1142, 1172, 1186, 1202, 1227, 1260, 1303, 1321, 1348, 1353, 1412, 1417, 1437, 1443, 1484, 1493, 1496, 1496, 1506, 1509, 1513, 1689, 1724, 1768, 3034, 3036, 3037, 3066, 3092, 3108, 3115, 3116, 3149, 3153, 3169, 3181, 3184, 3268
Zero-point energy: 137.3 kcal/mol
Entropy at 298.15 K (vibrations below 60 cm^-1 counted as 60): 493.6 J/(mol K)
Rotational constants (GHz): 2.422, 0.356, 0.325

### C=C(CO/C=C/CC)OC(F)(F)F, C8H11F3O2

24
C=C(CO/C=C/CC)OC(F)(F)F
C 0.348 -2.339 -1.951
C -0.639 -1.782 -1.266
C -0.533 -0.603 -0.353
O 0.799 -0.161 -0.333
C 1.054 0.915 0.465
C 0.186 1.587 1.222
C 0.563 2.767 2.072
C 2.030 3.163 2.023
O -1.975 -2.175 -1.252
C -2.380 -3.228 -1.989
F -1.773 -4.361 -1.641
F -2.178 -3.050 -3.293
F -3.676 -3.373 -1.785
H 1.329 -1.907 -1.847
H 0.212 -3.191 -2.595
H -0.862 -0.894 0.650
H -1.201 0.189 -0.706
H 2.101 1.172 0.407
H -0.855 1.294 1.248
H -0.051 3.621 1.773
H 0.282 2.554 3.106
H 2.336 3.434 1.013
H 2.671 2.350 2.363
H 2.212 4.021 2.667

Harmonic vibrations (cm^-1): 23, 43, 58, 70, 110, 133, 172, 187, 211, 277, 284, 332, 337, 390, 424, 478, 494, 531, 606, 621, 676, 722, 752, 755, 835, 872, 882, 920, 956, 966, 1002, 1026, 1063, 1074, 1110, 1125, 1222, 1241, 1254, 1264, 1274, 1301, 1307, 1326, 1366, 1389, 1422, 1432, 1457, 1494, 1509, 1513, 1518, 1712, 1736, 3006, 3024, 3040, 3046, 3051, 3113, 3123, 3182, 3199, 3222, 3298
Zero-point energy: 116.6 kcal/mol
Entropy at 298.15 K (vibrations below 60 cm^-1 counted as 60): 490.6 J/(mol K)
Rotational constants (GHz): 2.474, 0.249, 0.236